Electron affinities of radicals (computed, isolated molecules, 298.15 K, ±0.5 kcal/mol)

| radical | anion | electron affinity (kcal/mol) |
| --- | --- | --- |
| COC12CCCCCC1C[C](S(N)(=O)=O)C2 | COC12CCCCCC1C[C-](S(N)(=O)=O)C2 | 41.8 |
| C#CCN(C)C(=O)[CH]C(=O)O | C#CCN(C)C(=O)[CH-]C(=O)O | 69.5 |
| COC12CCCCCC1CC(S([NH])(=O)=O)C2 | COC12CCCCCC1CC(S([NH-])(=O)=O)C2 | 74.4 |
| [C]#CCN(C)C(=O)CC(=O)O | [C-]#CCN(C)C(=O)CC(=O)O | 87.6 |
| C#CCN(C)C(=O)CC([O])=O | C#CCN(C)C(=O)CC(=O)[O-] | 90.2 |
| [C]#Cc1ccnnc1C=O | [C-]#Cc1ccnnc1C=O | 93.2 |